Conformers, calculated (isolated molecules, atoms numbered as in the SMILES, hydrogens last, machine-learned potential, ±0.4 kJ/mol)

CC(=O)N[C@@H]1CC[C@H]1C(N)=O:

conformer,shape,energy above the lowest (kJ/mol)
1,C1-C2-N4-C5 178°; C2-N4-C5-C6 -166°; C7-C8-C9-N10 136°; C8-C9-N10-H22 -1°; hydrogen bond N10-H···O3 1.89 Å,0.0
2,C1-C2-N4-C5 180°; C2-N4-C5-C6 56°; C7-C8-C9-N10 -110°; C8-C9-N10-H22 -5°,14.0
3,C1-C2-N4-C5 177°; C2-N4-C5-C6 57°; C7-C8-C9-N10 -106°; C8-C9-N10-H22 176°,14.2
4,C1-C2-N4-C5 -170°; C2-N4-C5-C6 -65°; C7-C8-C9-N10 -22°; C8-C9-N10-H22 180°,20.3

CC(=O)N[C@@H]1CC[C@@H]1CO[C@@H]1CCCS1:

conformer,shape,energy above the lowest (kJ/mol)
1,C1-C2-N4-C5 -177°; C2-N4-C5-C6 -129°; C7-C8-C9-O10 -46°; C8-C9-O10-C11 -171°; C9-O10-C11-C12 -170°,0.0
2,C1-C2-N4-C5 -174°; C2-N4-C5-C6 -134°; C7-C8-C9-O10 -46°; C8-C9-O10-C11 -171°; C9-O10-C11-C12 -171°,1.2
3,C1-C2-N4-C5 -180°; C2-N4-C5-C6 -178°; C7-C8-C9-O10 71°; C8-C9-O10-C11 -176°; C9-O10-C11-C12 -175°,14.6
4,C1-C2-N4-C5 -179°; C2-N4-C5-C6 -72°; C7-C8-C9-O10 -168°; C8-C9-O10-C11 -171°; C9-O10-C11-C12 -79°; hydrogen bond N4-H···O10 2.07 Å,19.1

CC(=O)N[C@@H]1CC[C@@H]1NC(=O)[C@H](CO)c1ccc(S)cn1:

conformer,shape,energy above the lowest (kJ/mol)
1,C1-C2-N4-C5 -178°; C2-N4-C5-C6 -174°; C7-C8-N9-C10 152°; C8-N9-C10-O11 -10°; N9-C10-C12-C13 31°; hydrogen bond N9-H···O14 1.95 Å; hydrogen bond O14-H···N21 1.93 Å,0.0
2,C1-C2-N4-C5 -180°; C2-N4-C5-C6 -173°; C7-C8-N9-C10 123°; C8-N9-C10-O11 -12°; N9-C10-C12-C13 26°; hydrogen bond N9-H···O14 1.93 Å; hydrogen bond O14-H···N21 1.92 Å,3.3
3,C1-C2-N4-C5 180°; C2-N4-C5-C6 -173°; C7-C8-N9-C10 127°; C8-N9-C10-O11 -12°; N9-C10-C12-C13 25°; hydrogen bond N9-H···O14 1.93 Å; hydrogen bond O14-H···N21 1.91 Å,4.4
4,C1-C2-N4-C5 -178°; C2-N4-C5-C6 -177°; C7-C8-N9-C10 160°; C8-N9-C10-O11 -5°; N9-C10-C12-C13 -122°; hydrogen bond O14-H···O3 1.87 Å,10.4
5,C1-C2-N4-C5 -164°; C2-N4-C5-C6 -154°; C7-C8-N9-C10 -176°; C8-N9-C10-O11 -11°; N9-C10-C12-C13 -55°; hydrogen bond N4-H···O14 2.10 Å; hydrogen bond O14-H···N21 1.98 Å,11.5

CC(=O)N[C@@H]1CC[C@@]2(C)CCCN[C@H]12:

conformer,shape,energy above the lowest (kJ/mol)
1,C1-C2-N4-C5 -174°; C2-N4-C5-C6 -75°; C7 on C8 equatorial; C9 on C8 axial; C5 on C14 equatorial,0.0
2,C1-C2-N4-C5 -173°; C2-N4-C5-C6 -164°; C7 on C8 equatorial; C9 on C8 axial; C5 on C14 equatorial,0.1
3,C1-C2-N4-C5 -171°; C2-N4-C5-C6 -65°; C7 on C8 equatorial; C9 on C8 axial; C5 on C14 equatorial,13.3
4,C1-C2-N4-C5 12°; C2-N4-C5-C6 -157°; C7 on C8 equatorial; C9 on C8 axial; C5 on C14 equatorial,14.5
5,C1-C2-N4-C5 179°; C2-N4-C5-C6 -122°; C7 on C8 equatorial; C9 on C8 axial; C5 on C14 equatorial,14.9

CC(=O)N[C@@H]1CC[C@]2(C)CCCN[C@H]12:

conformer,shape,energy above the lowest (kJ/mol)
1,C1-C2-N4-C5 179°; C2-N4-C5-C6 -157°; C7 on C8 axial; C9 on C8 equatorial; C5 on C14 equatorial,0.0
2,C1-C2-N4-C5 177°; C2-N4-C5-C6 -145°; C7 on C8 axial; C9 on C8 equatorial; C5 on C14 equatorial,0.2
3,C1-C2-N4-C5 -178°; C2-N4-C5-C6 -78°; C7 on C8 axial; C9 on C8 equatorial; C5 on C14 equatorial,1.5
4,C1-C2-N4-C5 180°; C2-N4-C5-C6 -75°; C7 on C8 axial; C9 on C8 equatorial; C5 on C14 equatorial,3.0
5,C1-C2-N4-C5 175°; C2-N4-C5-C6 49°; C7 on C8 axial; C9 on C8 equatorial; C5 on C14 equatorial; hydrogen bond N13-H···O3 2.07 Å,12.1

CC(=O)N[C@@H]1CC[C@@]2(C)CO[C@H]3CCO[C@@H]3[C@@H]2C1:

conformer,shape,energy above the lowest (kJ/mol)
1,C1-C2-N4-C5 -179°; C2-N4-C5-C6 -80°,0.0
2,C1-C2-N4-C5 178°; C2-N4-C5-C6 -79°,0.1
3,C1-C2-N4-C5 -178°; C2-N4-C5-C6 -146°,1.9
4,C1-C2-N4-C5 177°; C2-N4-C5-C6 67°,3.7